Relaxed molecules: calculated positions (Å); atoms in no particular order

{"atoms": ["H", "C", "C", "O", "O", "H", "H", "H", "H", "H", "H", "C", "Si", "C", "C", "H", "O", "H", "H", "H", "O", "C", "H"],
 "positions": [[-1.671, 2.322, -2.191], [2.225, -0.817, 0.49], [-0.734, -1.775, -1.044], [-2.499, 0.592, -1.006], [-0.92, 1.719, -2.109], [-1.478, -0.007, 1.847], [-0.643, -1.561, 1.875], [-2.475, -1.144, -0.654], [2.736, -0.716, 1.448], [-0.1, 2.468, 0.646], [0.487, -0.264, -1.909], [0.851, 1.936, 0.586], [0.608, 0.091, 0.522], [-0.497, -0.482, 1.903], [-1.353, 0.666, -1.405], [1.387, 2.302, -0.289], [-2.004, -1.998, -0.698], [1.432, 2.198, 1.472], [-0.054, -0.224, 2.866], [2.062, -1.875, 0.291], [0.043, -2.677, -1.21], [-0.287, -0.331, -1.146], [2.882, -0.422, -0.286]]}

Bonds of each atom but hydrogen, with their lengths:
C2: H9 1.090, Si13 1.855, H20 1.089, H23 1.091
C3: O17 1.335, O21 1.202, C22 1.515
O4: C15 1.216
O5: H1 0.967, C15 1.339
C12: H10 1.091, Si13 1.862, H16 1.089, H18 1.091
Si13: C2 1.855, C12 1.862, C14 1.859, C22 1.939
C14: H6 1.091, H7 1.089, Si13 1.859, H19 1.091
C15: O4 1.216, O5 1.339, C22 1.482
O17: C3 1.335, H8 0.976
O21: C3 1.202
C22: C3 1.515, H11 1.089, Si13 1.939, C15 1.482

Double bonds: C3=O21, O4=C15

SMILES: C[Si](C)(C)C(C(=O)O)C(=O)O

Atoms in the order of the SMILES: C2, Si13, C12, C14, C22, C15, O4, O5, C3, O21, O17


{"atoms": ["H", "C", "H", "C", "H", "N", "H", "H", "C", "H", "C", "H", "C", "C", "H", "H", "H", "H", "H", "H"],
 "positions": [[-3.012, 1.04, -1.085], [1.722, -0.766, 1.218], [2.56, -1.461, 1.294], [-2.284, 0.229, 0.755], [0.718, -1.872, -0.311], [-1.173, -0.389, 0.734], [-1.861, 2.082, -0.261], [-0.563, 0.063, -1.232], [2.048, -0.482, -1.257], [1.004, -1.001, 2.002], [1.066, -0.848, -0.153], [0.148, 1.084, 0.017], [-0.157, 0.055, -0.214], [-2.689, 1.393, -0.104], [-3.021, -0.139, 1.465], [-3.519, 1.933, 0.346], [2.928, -1.124, -1.223], [2.106, 0.241, 1.394], [2.387, 0.55, -1.145], [1.594, -0.583, -2.243]]}

Bonds of each atom but hydrogen, with their lengths:
C2: H3 1.091, H10 1.089, C11 1.522, H18 1.092
C4: N6 1.271, C14 1.502, H15 1.088
N6: C4 1.271, C13 1.459
C9: C11 1.522, H17 1.090, H19 1.092, H20 1.090
C11: C2 1.522, H5 1.093, C9 1.522, C13 1.521
C13: N6 1.459, H8 1.096, C11 1.521, H12 1.098
C14: H1 1.091, C4 1.502, H7 1.089, H16 1.088

Double bond: C4=N6

SMILES: C/C=N\CC(C)C

Atoms in the order of the SMILES: C14, C4, N6, C13, C11, C9, C2


{"atoms": ["C", "C", "C", "N", "C", "H", "H", "H", "C", "H", "C", "H", "C", "H", "C", "C", "C", "H", "H", "H", "N", "Cl", "H", "H"],
 "positions": [[-1.301, 0.381, 0.072], [0.184, -1.099, -1.334], [-0.002, 0.1, -0.643], [-2.431, 0.01, -0.779], [1.05, 1.01, -0.581], [-2.419, 0.553, -1.631], [0.689, -0.467, 1.903], [-1.416, -1.49, 1.105], [1.397, -1.388, -1.944], [-1.304, 1.444, 0.341], [-0.171, 1.234, 2.727], [-0.636, -1.801, -1.401], [2.435, -0.467, -1.858], [-2.359, -0.202, 1.846], [-1.407, -0.431, 1.362], [2.273, 0.734, -1.185], [-0.264, -0.176, 2.345], [3.089, 1.44, -1.137], [0.918, 1.946, -0.051], [1.545, -2.314, -2.48], [-0.117, 2.357, 2.999], [3.952, -0.825, -2.614], [-3.303, 0.218, -0.308], [-0.402, -0.767, 3.249]]}

Bonds of each atom but hydrogen, with their lengths:
C1: C3 1.509, N4 1.462, H10 1.097, C15 1.528
C2: C3 1.396, C9 1.388, H12 1.082
C3: C1 1.509, C2 1.396, C5 1.392
N4: C1 1.462, H6 1.010, H23 1.013
C5: C3 1.392, C16 1.392, H19 1.084
C9: C2 1.388, C13 1.390, H20 1.080
C11: C17 1.464, N21 1.157
C13: C9 1.390, C16 1.386, Cl22 1.732
C15: C1 1.528, H8 1.090, H14 1.092, C17 1.529
C16: C5 1.392, C13 1.386, H18 1.080
C17: H7 1.090, C11 1.464, C15 1.529, H24 1.089
N21: C11 1.157
Cl22: C13 1.732

Triple bond: C11#N21
Aromatic bonds: C2:C3, C2:C9, C3:C5, C5:C16, C9:C13, C13:C16

SMILES: N#CCC[C@H](N)c1ccc(Cl)cc1

Atoms in the order of the SMILES: N21, C11, C17, C15, C1, N4, C3, C5, C16, C13, Cl22, C9, C2


{"atoms": ["H", "H", "H", "C", "H", "H", "H", "O", "C", "C", "H", "C", "C", "H", "H", "H", "H", "O", "O", "C", "C", "C", "H"],
 "positions": [[-1.402, -3.708, -0.557], [-1.448, -1.43, -1.931], [-0.418, 1.052, 2.02], [0.802, 2.819, 2.376], [-0.152, -3.837, 0.706], [1.733, 2.277, 2.53], [-1.116, 2.509, 1.385], [0.36, -1.382, 0.476], [-0.359, -3.512, -0.309], [-0.365, -1.403, -1.785], [-0.128, 0.494, -2.776], [-0.516, 0.824, -0.723], [-0.072, -2.044, -0.446], [1.047, 3.756, 1.882], [1.22, 0.076, -1.718], [0.367, 3.043, 3.348], [0.073, -2.008, -2.58], [1.472, 2.013, -0.222], [-1.717, 0.843, -0.56], [0.39, 1.659, 0.187], [0.139, 0.03, -1.827], [-0.162, 2.0, 1.54], [0.252, -4.076, -1.012]]}

Bonds of each atom but hydrogen, with their lengths:
C4: H6 1.088, H14 1.087, H16 1.088, C22 1.516
O8: C13 1.214
C9: H1 1.090, H5 1.086, C13 1.502, H23 1.089
C10: H2 1.093, C13 1.513, H17 1.091, C21 1.520
C12: O19 1.212, C20 1.532, C21 1.509
C13: O8 1.214, C9 1.502, C10 1.513
O18: C20 1.210
O19: C12 1.212
C20: C12 1.532, O18 1.210, C22 1.501
C21: C10 1.520, H11 1.090, C12 1.509, H15 1.087
C22: H3 1.093, C4 1.516, H7 1.092, C20 1.501

Double bonds: O8=C13, C12=O19, O18=C20

SMILES: CCC(=O)C(=O)CCC(C)=O

Atoms in the order of the SMILES: C4, C22, C20, O18, C12, O19, C21, C10, C13, C9, O8


{"atoms": ["H", "H", "C", "H", "O", "C", "H", "H", "C", "C", "H", "C", "H", "C", "F", "H", "C", "H", "C", "H", "H"],
 "positions": [[1.735, 2.581, 1.048], [1.235, 0.217, 1.889], [0.107, 1.862, -0.149], [-0.312, -2.738, -0.818], [-0.456, 2.329, -1.124], [0.355, -1.894, -0.652], [1.249, -2.051, -1.255], [-0.019, -0.241, -2.057], [0.664, 2.748, 0.935], [-1.809, -0.601, -1.014], [-2.191, -1.299, -1.758], [0.816, -0.255, 1.01], [0.48, 3.785, 0.675], [0.757, -1.742, 0.827], [-2.235, -1.059, 0.232], [0.191, 2.517, 1.889], [-0.296, -0.552, -1.048], [-2.241, 0.385, -1.171], [0.256, 0.401, -0.015], [0.005, -2.165, 1.496], [1.706, -2.228, 1.058]]}

Bonds of each atom but hydrogen, with their lengths:
C3: O5 1.219, C9 1.507, C19 1.475
O5: C3 1.219
C6: H4 1.088, H7 1.090, C14 1.540, C17 1.543
C9: H1 1.090, C3 1.507, H13 1.085, H16 1.090
C10: H11 1.089, F15 1.394, C17 1.514, H18 1.088
C12: H2 1.082, C14 1.499, C19 1.340
C14: C6 1.540, C12 1.499, H20 1.092, H21 1.091
F15: C10 1.394
C17: C6 1.543, H8 1.092, C10 1.514, C19 1.510
C19: C3 1.475, C12 1.340, C17 1.510

Double bonds: C3=O5, C12=C19

SMILES: CC(=O)C1=CCC[C@H]1CF

Atoms in the order of the SMILES: C9, C3, O5, C19, C12, C14, C6, C17, C10, F15


{"atoms": ["H", "C", "O", "H", "C", "O", "C", "H", "H", "H", "H", "O", "H", "C", "H", "H", "C", "C", "H", "C", "H", "C", "H", "C", "C", "H", "C", "C", "N"],
 "positions": [[0.183, 0.066, 2.039], [0.268, -1.222, 3.823], [-0.271, 3.24, -2.301], [-1.297, 2.753, -4.038], [-1.339, -2.116, 1.093], [0.488, -3.294, 1.906], [-0.051, 2.006, -1.778], [2.218, 0.602, 0.303], [-1.142, -1.191, -1.646], [0.706, -2.605, -0.59], [-0.003, -2.216, 4.151], [1.541, -1.14, 3.148], [1.662, 2.769, -0.754], [-1.392, 3.384, -3.152], [-1.695, 0.948, -2.69], [1.33, -3.134, 2.351], [-0.519, -0.33, -1.44], [1.055, 1.894, -0.934], [0.073, -0.407, 4.507], [0.573, -0.457, -0.589], [1.948, -1.795, 0.357], [1.357, 0.676, -0.35], [-2.318, 3.14, -2.63], [0.893, -1.765, 0.078], [-0.84, 0.889, -2.036], [-1.407, 4.426, -3.452], [0.344, -0.943, 2.397], [0.106, -2.045, 1.376], [-2.469, -2.135, 0.853]]}

Bonds of each atom but hydrogen, with their lengths:
C2: H11 1.081, O12 1.443, H19 1.082, C27 1.455
O3: C7 1.358, C14 1.415
C5: C28 1.474, N29 1.155
O6: H16 0.966, C28 1.410
C7: O3 1.358, C18 1.396, C25 1.392
O12: C2 1.443, C27 1.427
C14: O3 1.415, H4 1.092, H23 1.091, H26 1.084
C17: H9 1.083, C20 1.390, C25 1.394
C18: C7 1.396, H13 1.080, C22 1.384
C20: C17 1.390, C22 1.398, C24 1.503
C22: H8 1.083, C18 1.384, C20 1.398
C24: H10 1.089, C20 1.503, H21 1.092, C28 1.544
C25: C7 1.392, H15 1.078, C17 1.394
C27: H1 1.083, C2 1.455, O12 1.427, C28 1.521
C28: C5 1.474, O6 1.410, C24 1.544, C27 1.521
N29: C5 1.155

Triple bond: C5#N29
Aromatic bonds: C7:C18, C7:C25, C17:C20, C17:C25, C18:C22, C20:C22

SMILES: COc1ccc(C[C@](O)(C#N)[C@H]2CO2)cc1

Atoms in the order of the SMILES: C14, O3, C7, C25, C17, C20, C24, C28, O6, C5, N29, C27, C2, O12, C22, C18


{"atoms": ["H", "H", "Cl", "C", "H", "C", "C", "C", "H", "O", "C", "H", "H", "C", "O", "H", "F", "C", "H", "C"],
 "positions": [[0.784, -2.538, -0.483], [-1.672, -1.21, -0.515], [0.954, -1.855, 3.345], [0.126, -0.846, 2.13], [0.257, 0.189, 2.428], [0.145, 2.108, -1.308], [0.095, -0.038, -0.2], [0.746, 1.16, -0.488], [2.455, -1.41, 1.44], [2.096, -0.866, 0.729], [0.712, -1.058, 0.737], [1.728, 1.343, -0.078], [-0.925, -1.115, 2.138], [-1.17, -0.278, -0.733], [0.38, -2.373, 0.373], [0.635, 3.039, -1.55], [-1.693, 2.752, -2.614], [-1.11, 1.839, -1.823], [-2.762, 0.495, -1.978], [-1.783, 0.662, -1.551]]}

Bonds of each atom but hydrogen, with their lengths:
Cl3: C4 1.783
C4: Cl3 1.783, H5 1.085, C11 1.526, H13 1.085
C6: C8 1.390, H16 1.080, C18 1.383
C7: C8 1.394, C11 1.516, C14 1.394
C8: C6 1.390, C7 1.394, H12 1.080
O10: H9 0.965, C11 1.397
C11: C4 1.526, C7 1.516, O10 1.397, O15 1.404
C14: H2 1.081, C7 1.394, C20 1.389
O15: H1 0.961, C11 1.404
F17: C18 1.341
C18: C6 1.383, F17 1.341, C20 1.383
C20: C14 1.389, C18 1.383, H19 1.081

Aromatic bonds: C6:C8, C6:C18, C7:C8, C7:C14, C14:C20, C18:C20

SMILES: OC(O)(CCl)c1ccc(F)cc1

Atoms in the order of the SMILES: O10, C11, O15, C4, Cl3, C7, C8, C6, C18, F17, C20, C14


{"atoms": ["H", "N", "H", "Si", "H", "C", "C", "H", "H"],
 "positions": [[0.603, -1.505, 0.331], [1.181, -0.169, -1.115], [0.316, 1.204, 1.633], [-0.685, 0.583, 0.752], [-0.568, -1.229, -0.951], [2.006, 0.353, -1.761], [0.16, -0.739, -0.305], [-1.726, -0.088, 1.551], [-1.288, 1.591, -0.134]]}

Bonds of each atom but hydrogen, with their lengths:
N2: C6 1.171, C7 1.422
Si4: H3 1.471, C7 1.892, H8 1.474, H9 1.471
C6: N2 1.171
C7: H1 1.090, N2 1.422, Si4 1.892, H5 1.090

Triple bond: N2#C6

SMILES: [C-]#[N+]C[SiH3]

Atoms in the order of the SMILES: C6, N2, C7, Si4